**Calculated conformers (gas phase, atoms numbered as in the SMILES, hydrogens last, machine-learned potential, ±0.1 kcal/mol)**

C=C(C)/C=C/C=C\c1cccs1:

conformer  shape                                                  relative energy (kcal/mol)
1          C1-C2-C4-C5 -180°; C4-C5-C6-C7 -175°; C6-C7-C8-C9 34°  0.00
2          C1-C2-C4-C5 30°; C4-C5-C6-C7 -173°; C6-C7-C8-C9 34°    3.20
3          C1-C2-C4-C5 -31°; C4-C5-C6-C7 -174°; C6-C7-C8-C9 33°   3.27
4          C1-C2-C4-C5 -178°; C4-C5-C6-C7 -37°; C6-C7-C8-C9 -26°  4.62

C=C(C)/C=C\C=C/c1cccs1:

conformer  shape                                                 relative energy (kcal/mol)
1          C1-C2-C4-C5 -40°; C4-C5-C6-C7 167°; C6-C7-C8-C9 -30°  0.00
2          C1-C2-C4-C5 180°; C4-C5-C6-C7 168°; C6-C7-C8-C9 -31°  0.13
3          C1-C2-C4-C5 -168°; C4-C5-C6-C7 64°; C6-C7-C8-C9 4°    3.17

CC(=O)NC/C=N/C[N+](=O)[O-]:

conformer  shape                                                                                      relative energy (kcal/mol)
1          C1-C2-N4-C5 -177°; C2-N4-C5-C6 178°; N4-C5-C6-N7 0°; C6-N7-C8-N9 111°; N7-C8-N9-O10 142°   0.00
2          C1-C2-N4-C5 -165°; C2-N4-C5-C6 84°; N4-C5-C6-N7 4°; C6-N7-C8-N9 -120°; N7-C8-N9-O10 39°    0.91
3          C1-C2-N4-C5 168°; C2-N4-C5-C6 -89°; N4-C5-C6-N7 -4°; C6-N7-C8-N9 118°; N7-C8-N9-O10 143°   0.93
4          C1-C2-N4-C5 -177°; C2-N4-C5-C6 80°; N4-C5-C6-N7 124°; C6-N7-C8-N9 113°; N7-C8-N9-O10 140°  1.14
5          C1-C2-N4-C5 -176°; C2-N4-C5-C6 79°; N4-C5-C6-N7 122°; C6-N7-C8-N9 112°; N7-C8-N9-O10 140°  1.16

N#Cc1cccc(NCS)c1:

conformer  shape                                                     relative energy (kcal/mol)
1          C6-C7-N8-C9 -158°; C7-N8-C9-S10 68°; N8-C9-S10-H18 -66°   0.00
2          C6-C7-N8-C9 24°; C7-N8-C9-S10 68°; N8-C9-S10-H18 -64°     0.14
3          C6-C7-N8-C9 19°; C7-N8-C9-S10 62°; N8-C9-S10-H18 73°      0.84
4          C6-C7-N8-C9 165°; C7-N8-C9-S10 -173°; N8-C9-S10-H18 -68°  1.43
5          C6-C7-N8-C9 17°; C7-N8-C9-S10 172°; N8-C9-S10-H18 67°     1.64

19
N#Cc1cccc(NCS)c1 conformer 1, 0.00 kcal/mol
N 0.1446 4.1562 -0.0928
C 0.3624 3.0327 -0.2711
C 0.6265 1.6386 -0.4891
C 1.4659 1.2488 -1.5286
C 1.6969 -0.1093 -1.7185
C 1.1056 -1.0498 -0.8923
C 0.2627 -0.6599 0.1573
N -0.2724 -1.6333 0.9954
C -1.4591 -1.3655 1.7552
S -3.0076 -1.1667 0.7962
C 0.0226 0.7002 0.3515
H 1.9191 1.9908 -2.1678
H 2.3416 -0.4368 -2.5209
H 1.2954 -2.1034 -1.0513
H -0.2751 -2.5479 0.5724
H -1.3124 -0.4919 2.3825
H -1.6518 -2.2107 2.4102
H -2.6470 -0.0435 0.1651
H -0.6179 1.0512 1.1467

19
N#Cc1cccc(NCS)c1 conformer 2, 0.14 kcal/mol
N 0.3490 3.6635 2.8256
C 0.3999 2.8565 1.9964
C 0.4647 1.8555 0.9694
C 1.5403 1.8448 0.0787
C 1.5780 0.8603 -0.8962
C 0.5731 -0.0965 -0.9918
C -0.5071 -0.0816 -0.1031
N -1.5618 -0.9851 -0.1954
C -1.3771 -2.2563 -0.8314
S -0.2753 -3.4405 0.0309
C -0.5477 0.9059 0.8847
H 2.3190 2.5873 0.1600
H 2.4013 0.8305 -1.5952
H 0.6355 -0.8469 -1.7663
H -2.0971 -1.0447 0.6561
H -2.3362 -2.7647 -0.8798
H -1.0268 -2.1180 -1.8495
H 0.8390 -2.7078 -0.0788
H -1.3705 0.9378 1.5859

19
N#Cc1cccc(NCS)c1 conformer 3, 0.84 kcal/mol
N -1.7367 2.4922 3.5528
C -1.1718 2.0683 2.6349
C -0.4715 1.5408 1.4982
C 0.7082 2.1493 1.0646
C 1.3627 1.6110 -0.0324
C 0.8649 0.4918 -0.6901
C -0.3202 -0.1119 -0.2599
N -0.8853 -1.1986 -0.9191
C -0.1197 -2.0145 -1.8113
S 1.3071 -2.9178 -1.0916
C -0.9835 0.4235 0.8469
H 1.0936 3.0146 1.5814
H 2.2812 2.0606 -0.3806
H 1.4117 0.0915 -1.5301
H -1.5398 -1.7135 -0.3541
H 0.3096 -1.4052 -2.6031
H -0.7847 -2.7346 -2.2766
H 0.5759 -3.8207 -0.4296
H -1.9016 -0.0269 1.1999

19
N#Cc1cccc(NCS)c1 conformer 4, 1.43 kcal/mol
N -2.5651 -2.8845 -1.9839
C -2.1543 -1.9080 -1.5158
C -1.6385 -0.7008 -0.9345
C -2.4246 0.4466 -0.9146
C -1.8981 1.6003 -0.3406
C -0.6213 1.6069 0.1915
C 0.1747 0.4513 0.1691
N 1.4692 0.5111 0.6673
C 2.1886 -0.7095 0.9548
S 3.7483 -0.3593 1.7840
C -0.3488 -0.7120 -0.3944
H -3.4178 0.4319 -1.3364
H -2.4906 2.5032 -0.3115
H -0.2197 2.5132 0.6258
H 1.6171 1.2270 1.3605
H 2.3819 -1.2535 0.0329
H 1.6448 -1.3749 1.6339
H 4.3315 0.2381 0.7388
H 0.2227 -1.6270 -0.4270

CCc1cc(CC[Si](C)(C)C)nc([Si](C)(C)C)c1:

conformer  shape                                                                                            relative energy (kcal/mol)
1          C1-C2-C3-C4 97°; C4-C5-C6-C7 -72°; C5-C6-C7-Si8 -59°; C6-C7-Si8-C9 76°; N12-C13-Si14-C15 178°    0.00
2          C1-C2-C3-C4 94°; C4-C5-C6-C7 -70°; C5-C6-C7-Si8 -58°; C6-C7-Si8-C9 -46°; N12-C13-Si14-C15 -178°  0.05
3          C1-C2-C3-C4 94°; C4-C5-C6-C7 73°; C5-C6-C7-Si8 60°; C6-C7-Si8-C9 -76°; N12-C13-Si14-C15 -176°    0.11
4          C1-C2-C3-C4 88°; C4-C5-C6-C7 -120°; C5-C6-C7-Si8 59°; C6-C7-Si8-C9 47°; N12-C13-Si14-C15 58°     0.14

NC(=O)/N=C/C=C\Oc1ccccc1:

conformer  shape                                                                                      relative energy (kcal/mol)
1          H15-N1-C2-O3 2°; N1-C2-N4-C5 -180°; N4-C5-C6-C7 179°; C6-C7-O8-C9 160°; C7-O8-C9-C10 -33°  0.00
2          H15-N1-C2-O3 0°; N1-C2-N4-C5 174°; N4-C5-C6-C7 -2°; C6-C7-O8-C9 168°; C7-O8-C9-C10 144°    3.72